# Dog cut from copper chloride, Cu18Cl18, calculated

Root-mean-square spreads of the atoms along three axes (Å): as cut 5.5 × 2.7 × 1.7, relaxed 4.1 × 2.0 × 1.7

Energy released: 16.1 eV, ±2%

As cut (Å):
Cu (-7.97, -0.01, 2.64); Cl (-6.65, -1.31, -3.97); Cl (-6.64, -1.32, 1.37); Cl (-6.63, 1.31, 3.96); Cu (-5.31, -2.68, -2.66); Cu (-5.29, 0.01, -5.29); Cu (-5.28, -0.02, 0.02); Cu (-5.33, 2.67, -2.65); Cu (-5.34, 2.65, 2.65); Cl (-3.99, -1.30, -1.34); Cl (-3.98, 1.33, -3.99); Cl (-3.96, 1.31, 1.35); Cl (-3.98, 3.97, -1.34); Cu (-2.66, -0.03, 2.65); Cu (-2.66, 2.64, 0.01); Cl (-1.32, -1.35, 1.34); Cl (-1.33, 1.36, -1.37); Cu (-0.01, -0.01, -0.02); Cl (1.33, 1.30, 1.28); Cu (2.64, -0.03, 2.66); Cu (2.63, 2.65, -0.01); Cl (3.98, -1.36, -3.96); Cl (3.93, -1.33, 1.33); Cl (3.97, 1.35, -1.32); Cu (5.33, -2.69, -2.63); Cu (5.32, -0.02, -5.33); Cu (5.29, -0.03, -0.01); Cu (5.34, 2.66, -2.66); Cl (6.65, -1.32, -1.31); Cl (6.63, 1.33, -3.98); Cl (6.67, 1.30, 1.33); Cl (6.62, 3.98, -1.32); Cu (7.98, -0.01, 2.68); Cu (7.96, 2.66, 0.01); Cl (9.30, 1.32, 4.00); Cu (10.64, 0.01, 5.33)

Relaxed (Å):
Cu (-4.55, -1.69, 2.67); Cl (-6.39, 0.13, -0.61); Cl (-3.65, -3.58, 2.29); Cl (-5.53, 0.12, 3.17); Cu (-4.45, -0.75, -0.86); Cu (-5.45, 1.42, -2.03); Cu (-2.99, -2.51, 0.57); Cu (-2.54, 2.19, -2.70); Cu (-4.32, 0.93, 1.61); Cl (-2.56, -1.64, -1.35); Cl (-4.48, 2.65, -3.45); Cl (-3.04, 1.99, 0.25); Cl (-0.41, 2.00, -2.43); Cu (-1.62, 0.63, 1.19); Cu (0.20, 0.00, -1.93); Cl (-0.80, -1.09, 2.23); Cl (1.11, -1.90, -1.52); Cu (0.31, -1.43, 0.42); Cl (0.45, 2.27, 1.32); Cu (1.91, 0.69, 1.65); Cu (1.60, 2.05, -0.58); Cl (5.96, 0.62, -4.74); Cl (3.14, -1.09, 1.59); Cl (3.12, 1.30, -2.01); Cu (5.36, -0.69, -3.19); Cu (6.24, 1.98, -3.13); Cu (3.09, -0.30, -0.48); Cu (4.64, 3.84, -1.11); Cl (4.79, -2.09, -1.67); Cl (6.67, 3.41, -1.62); Cl (3.85, 2.35, 2.99); Cl (2.72, 4.58, -0.49); Cu (5.34, 1.39, 1.79); Cu (3.29, 3.42, 1.23); Cl (7.03, 0.55, 0.81); Cu (5.86, -0.72, -0.42)